Ring cut from potassium bromide, K14Br14, heated, 1.5 ps at each temperature, calculated

| temperature (K) | bonds left from before heating | pieces | outcome |
| --- | --- | --- | --- |
| 300 | 100% | 1 | bends but holds |
| 700 | 100% | 1 | bends but holds |
| 1100 | 94% | 1 | folds up |
| 1600 | 88% | 1 | bends but holds |
| 2200 | 74% | 1 | rearranges |

Relaxed (Å):
K -7.94 -0.32 0.01
Br -9.54 2.18 0.01
K -9.38 5.25 0.01
Br -10.81 7.98 -0.01
K -4.35 -5.14 0.02
Br -6.22 -2.84 0.01
Br -6.49 6.64 0.00
K -8.14 9.34 -0.02
Br -5.45 11.08 -0.01
K -2.70 -10.77 0.00
Br -2.65 -7.71 0.01
K -3.97 8.30 0.03
Br 0.26 -11.16 0.02
K 0.55 -8.03 0.02
Br -1.15 9.83 0.03
K -2.79 12.42 -0.01
K 3.46 -11.19 0.04
Br 3.56 -8.05 0.03
K 1.75 8.79 0.03
Br 6.44 -11.53 0.03
K 6.74 -8.46 0.02
K 7.44 7.01 -0.01
Br 4.66 8.22 0.00
Br 8.75 -6.14 -0.00
K 9.89 -3.40 -0.00
Br 10.66 -0.47 -0.01
K 10.92 2.51 -0.02
Br 9.93 5.36 -0.02

* * *

Six-legged bug cut from silicon carbide, C12H38Si13, heated, 1.5 ps at each temperature

temperature (K)  bonds left from before heating  pieces  outcome
300              100%                            1       holds its shape
700              100%                            1       holds its shape
1100             100%                            1       holds its shape
1600             100%                            1       holds its shape
2200             100%                            1       holds its shape

* * *

Six-legged bug cut from silicon, H34Si28, heated, 1.5 ps at each temperature

| temperature (K) | bonds left from before heating | pieces | outcome |
| --- | --- | --- | --- |
| 300 | 100% | 1 | holds its shape |
| 700 | 100% | 1 | holds its shape |
| 1100 | 100% | 1 | holds its shape |
| 1600 | 100% | 1 | holds its shape |
| 2200 | 100% | 1 | holds its shape |

* * *

Table cut from copper, Cu46

Root-mean-square spreads of the atoms along three axes (Å): as cut 3.4 × 3.1 × 2.4, relaxed 2.6 × 2.1 × 2.0

Energy released: 25.9 eV, error not measured